## Tautomeric equilibria (calculated, gas phase, 298.15 K, ±0.02 eV)

| tautomer A | tautomer B | ΔH (A to B) (eV) | ΔG (A to B) (eV) |
| --- | --- | --- | --- |
| C=CCN=CCc1ccc(C(F)(F)F)cc1 | C=CCNC=Cc1ccc(C(F)(F)F)cc1 | -0.015 | -0.014 |
| C=CCN=CCc1ccc(C)cc1 | C=CCNC=Cc1ccc(C)cc1 | 0.032 | 0.036 |
| C=CCN=CCc1ccccc1 | C=CCNC=Cc1ccccc1 | 0.024 | 0.026 |